Tautomers (computed, isolated molecules, 298.15 K, ±0.016 eV)

tautomer A: tautomer B; ΔH (A to B) (eV); ΔG (A to B) (eV); B at equilibrium (%)
- C#CC[SiH2]OC=CO: C#CC[SiH2]OCC=O; -0.239; -0.230; >99